## Reaction energies (computed, isolated molecules, 298.15 K, machine-learned potential, ±0.06 eV)

reaction: heat of reaction (eV); Gibbs energy of reaction (eV)
COc1nnccc1C(Br)(NN)OC1(C(N)=O)CCCCCCC1 + O[N+](=O)[O-] (nitric acid) -> COc1nnc([N+](=O)[O-])cc1C(Br)(NN)OC1(C(N)=O)CCCCCCC1 + O (water): -1.057; -1.013